Calculated reaction energies (gas phase, 298.15 K, from a machine-learned potential, ±2 kJ/mol)

reaction: type | reaction enthalpy (kJ/mol)
- NCc1cnn[nH]1 + chlorine (ClCl) -> NCc1[nH]nnc1Cl + hydrogen chloride (Cl): chlorination of the aromatic ring | -113
- NCc1cnn[nH]1 + chlorine (ClCl) -> NC(Cl)c1cnn[nH]1 + hydrogen chloride (Cl): chlorination of a saturated carbon | -136
- NCc1cnn[nH]1 + nitric acid (O[N+](=O)[O-]) -> NCc1[nH]nnc1[N+](=O)[O-] + water (O): nitration of the aromatic ring with nitric acid | -111
- NCc1cnn[nH]1 + methane (C) -> methylamine (CN) + Cc1cnn[nH]1: exchange of groups with methane | 21
- NCc1cnncn1 + chlorine (ClCl) -> NC(Cl)c1cnncn1 + hydrogen chloride (Cl): chlorination of a saturated carbon | -138
- NCc1cnncn1 + methane (C) -> methylamine (CN) + Cc1cnncn1: exchange of groups with methane | 16
- NCc1cnncn1 + chlorine (ClCl) -> NCc1cnnc(Cl)n1 + hydrogen chloride (Cl): chlorination of the aromatic ring | -120
- NCc1cnncn1 + nitric acid (O[N+](=O)[O-]) -> NCc1cnnc([N+](=O)[O-])n1 + water (O): nitration of the aromatic ring with nitric acid | -96
- NCc1cnnnc1 + methane (C) -> methylamine (CN) + Cc1cnnnc1: exchange of groups with methane | 15
- NCc1cnnnc1 + nitric acid (O[N+](=O)[O-]) -> NCc1cnnnc1[N+](=O)[O-] + water (O): nitration of the aromatic ring with nitric acid | -98
- NCc1cnnnc1 + chlorine (ClCl) -> NC(Cl)c1cnnnc1 + hydrogen chloride (Cl): chlorination of a saturated carbon | -136
- NCc1cnnnc1 + chlorine (ClCl) -> NCc1cnnnc1Cl + hydrogen chloride (Cl): chlorination of the aromatic ring | -126
- NCc1cnno1 + nitric acid (O[N+](=O)[O-]) -> NCc1onnc1[N+](=O)[O-] + water (O): nitration of the aromatic ring with nitric acid | -95
- NCc1cnno1 + chlorine (ClCl) -> NC(Cl)c1cnno1 + hydrogen chloride (Cl): chlorination of a saturated carbon | -129
- NCc1cnno1 + chlorine (ClCl) -> NCc1onnc1Cl + hydrogen chloride (Cl): chlorination of the aromatic ring | -103
- NCc1cnno1 + methane (C) -> methylamine (CN) + Cc1cnno1: exchange of groups with methane | 12